## Isomers (computed, gas phase, 298.15 K)

### C7H11O4P (±0.2 kcal/mol)

isomer,relative enthalpy (kcal/mol)
CP(C)[C@H]1C(=O)OC[C@@H]1C(=O)O,0.2
CP(C)[C@H]1C(=O)OC[C@H]1C(=O)O,0.0

### C7H10N2O2 (±0.2 kcal/mol)

isomer,relative enthalpy (kcal/mol)
C=CC[C@H]1C(=O)N[C@H]1C(N)=O,1.0
C=CC[C@H]1C(=O)N[C@@H]1C(N)=O,0.0

### C17H25NO4 (±0.3 kcal/mol)

isomer,relative enthalpy (kcal/mol)
CO[C@]1(CC(=O)[C@@]2(C(C)C)CCc3ocnc3C2)CCOC1,1.8
CO[C@]1(CC(=O)[C@]2(C(C)C)CCc3ocnc3C2)CCOC1,0.0

### C11H18O3S (±0.7 kcal/mol)

isomer,relative enthalpy (kcal/mol)
CC[C@H](CCO)[C@@H]1C[C@@H]1C#CS(C)(=O)=O,64.4
C=C[C@H](OC/C=C/C1CCC1)S(C)(=O)=O,58.1
C=C[C@H](CC(C)=O)C[C@H](C=C)S(C)(=O)=O,25.6
C[C@]12C[C@H]1CCC[C@H]2C(=O)CS(C)(=O)=O,14.0
CC(=O)[C@H]1C[C@@H](S)O[C@@H]2CCCO[C@H]2C1,3.3
O=C(C1CCOCC1)[C@H]1CCCS[C@H]1O,0.0